Distorted molecules: calculated positions (Å) and forces (meV/Å, ±9); atoms in the order of the SMILES, hydrogens last

F[C@H](CC1CCC1)c1ccco1

Energy above the relaxed shape: 298 meV

| atom | x (Å) | y (Å) | z (Å) | Fx (meV/Å) | Fy (meV/Å) | Fz (meV/Å) |
| --- | --- | --- | --- | --- | --- | --- |
| F1 | 0.487 | -0.127 | -3.166 | -108 | 108 | 149 |
| C2 | 0.116 | -0.497 | -1.869 | -42 | -1126 | -293 |
| C3 | -0.894 | 0.454 | -1.342 | 2598 | 4287 | 530 |
| C4 | -1.446 | 0.173 | 0.003 | -591 | -837 | 428 |
| C5 | -0.594 | 0.222 | 1.294 | 54 | 46 | -77 |
| C6 | -1.847 | 0.730 | 2.039 | 18 | 4 | -30 |
| C7 | -2.410 | 1.176 | 0.673 | -19 | -9 | -76 |
| C8 | 1.333 | -0.677 | -1.043 | -94 | 153 | 52 |
| C9 | 1.929 | -1.774 | -0.511 | 16 | -17 | 10 |
| C10 | 3.059 | -1.300 | 0.229 | -26 | -3 | -27 |
| C11 | 3.059 | 0.046 | 0.080 | 16 | 16 | 16 |
| O12 | 2.015 | 0.447 | -0.688 | 11 | 5 | 5 |
| H13 | -0.380 | -1.466 | -1.949 | 245 | -278 | -126 |
| H14 | -1.632 | 0.681 | -2.075 | -817 | -270 | -611 |
| H15 | -0.308 | 1.499 | -1.249 | -1125 | -1918 | -218 |
| H16 | -1.935 | -0.803 | -0.068 | -165 | -118 | 353 |
| H17 | 0.162 | 1.006 | 1.219 | -7 | 1 | -12 |
| H18 | -0.120 | -0.695 | 1.636 | 3 | -10 | -8 |
| H19 | -2.424 | -0.097 | 2.449 | -2 | -9 | 3 |
| H20 | -1.713 | 1.487 | 2.809 | 5 | -6 | -31 |
| H21 | -3.478 | 1.066 | 0.487 | 27 | -7 | -1 |
| H22 | -2.110 | 2.198 | 0.443 | 18 | 23 | -18 |
| H23 | 1.601 | -2.791 | -0.632 | -8 | -12 | -5 |
| H24 | 3.771 | -1.880 | 0.787 | 5 | -7 | -1 |
| H25 | 3.708 | 0.826 | 0.435 | -13 | -12 | -10 |

C#CCC(=S)CCC#N

Energy above the relaxed shape: 3122 meV

| atom | x (Å) | y (Å) | z (Å) | Fx (meV/Å) | Fy (meV/Å) | Fz (meV/Å) |
| --- | --- | --- | --- | --- | --- | --- |
| C1 | -0.293 | -0.269 | -3.083 | -2150 | -1148 | -3401 |
| C2 | 0.204 | 0.076 | -2.092 | 2904 | 539 | 3628 |
| C3 | 1.014 | 0.335 | -0.917 | 2920 | 4613 | -4863 |
| C4 | 0.242 | 0.966 | 0.047 | -991 | 5184 | 3125 |
| S5 | 0.664 | 2.522 | 0.564 | -795 | -1772 | -247 |
| C6 | -0.949 | 0.282 | 0.617 | 1424 | -3554 | -7215 |
| C7 | -0.578 | -0.338 | 1.812 | -585 | -191 | 9166 |
| C8 | 0.675 | -1.236 | 2.022 | -2632 | 2089 | -1821 |
| N9 | 1.607 | -1.898 | 1.882 | 619 | -449 | 347 |
| H10 | -0.845 | -0.612 | -3.895 | -401 | -181 | -850 |
| H11 | 1.493 | -0.441 | -0.528 | 1876 | -3876 | 1273 |
| H12 | 1.968 | 1.162 | -1.226 | -2712 | -2467 | 695 |
| H13 | -1.123 | -0.656 | -0.215 | 97 | 2270 | 1950 |
| H14 | -1.792 | 0.875 | 0.464 | -1479 | 877 | 1001 |
| H15 | -1.484 | -0.895 | 2.328 | 1849 | 820 | -1101 |
| H16 | -0.450 | 0.645 | 2.607 | 54 | -2753 | -1687 |

O=C(Cc1ccc(Cl)cc1)NCS

Energy above the relaxed shape: 9970 meV

| atom | x (Å) | y (Å) | z (Å) | Fx (meV/Å) | Fy (meV/Å) | Fz (meV/Å) |
| --- | --- | --- | --- | --- | --- | --- |
| O1 | 0.462 | -2.098 | 2.156 | 1252 | -21736 | 22230 |
| C2 | 0.348 | -1.322 | 1.512 | 934 | 16703 | -21442 |
| C3 | -0.032 | 0.042 | 1.577 | -2395 | 4798 | 5843 |
| C4 | -0.181 | 0.972 | 0.448 | -7450 | -2785 | -938 |
| C5 | 0.491 | 1.989 | 0.060 | 8521 | 4714 | 2645 |
| C6 | 0.369 | 3.037 | -0.953 | 218 | -3126 | -24 |
| C7 | -0.647 | 2.709 | -1.774 | -4002 | -1797 | -1061 |
| Cl8 | -1.015 | 3.638 | -3.194 | 278 | -106 | 32 |
| C9 | -1.659 | 1.585 | -1.484 | -1341 | 576 | -459 |
| C10 | -1.497 | 0.927 | -0.251 | -1844 | -3144 | -1162 |
| N11 | 0.965 | -1.613 | 0.233 | -1844 | 6285 | -2460 |
| C12 | 1.538 | -2.823 | -0.090 | -5613 | 876 | -1581 |
| S13 | -0.020 | -4.098 | -0.498 | 725 | 243 | 2336 |
| H14 | 0.711 | 0.620 | 2.307 | -1373 | -1598 | -1089 |
| H15 | -1.259 | -0.012 | 2.423 | 3434 | 366 | -2547 |
| H16 | 1.494 | 2.028 | 0.858 | -2225 | 504 | -2612 |
| H17 | 1.193 | 3.547 | -1.458 | -153 | 416 | 1201 |
| H18 | -2.746 | 1.279 | -2.298 | 3804 | 1443 | 2761 |
| H19 | -2.397 | 0.047 | 0.101 | 2924 | 2774 | -1106 |
| H20 | 0.582 | -0.807 | -0.466 | 1867 | -3395 | 1099 |
| H21 | 1.811 | -2.778 | -1.065 | 2219 | -213 | -2230 |
| H22 | 1.958 | -3.290 | 0.689 | 2224 | -1591 | 2296 |
| H23 | -0.198 | -4.123 | 0.908 | -159 | -207 | -1733 |

CS(=O)(=O)/C=C\[C@H](C=O)c1ccco1

Energy above the relaxed shape: 479 meV

| atom | x (Å) | y (Å) | z (Å) | Fx (meV/Å) | Fy (meV/Å) | Fz (meV/Å) |
| --- | --- | --- | --- | --- | --- | --- |
| C1 | 0.742 | -3.354 | -1.619 | 154 | -105 | -85 |
| S2 | 1.551 | -2.428 | -0.356 | 4926 | -1575 | 327 |
| O3 | 0.714 | -2.443 | 0.811 | 45 | -66 | 139 |
| O4 | 3.042 | -2.929 | -0.257 | -5382 | 1835 | -456 |
| C5 | 1.604 | -0.801 | -1.021 | 251 | -36 | -97 |
| C6 | 0.836 | 0.224 | -0.651 | -47 | -18 | 60 |
| C7 | -0.273 | 0.223 | 0.363 | 20 | -18 | 8 |
| C8 | -1.539 | -0.448 | -0.169 | -27 | -20 | -29 |
| O9 | -1.602 | -1.087 | -1.187 | 8 | 14 | 34 |
| C10 | -0.601 | 1.589 | 0.851 | -5 | 37 | -11 |
| C11 | -0.638 | 2.157 | 2.081 | 8 | -11 | 35 |
| C12 | -1.064 | 3.512 | 1.888 | 5 | -22 | -11 |
| C13 | -1.254 | 3.657 | 0.556 | -5 | 13 | -11 |
| O14 | -0.981 | 2.494 | -0.098 | -2 | -9 | -1 |
| H15 | 1.331 | -3.289 | -2.530 | 9 | -10 | 8 |
| H16 | -0.259 | -2.953 | -1.758 | 25 | 57 | 57 |
| H17 | 0.714 | -4.379 | -1.259 | 14 | -18 | 8 |
| H18 | 2.373 | -0.683 | -1.773 | -7 | -21 | 32 |
| H19 | 1.004 | 1.169 | -1.156 | 4 | -44 | -7 |
| H20 | 0.004 | -0.381 | 1.229 | -4 | 11 | 1 |
| H21 | -2.419 | -0.311 | 0.481 | 11 | 1 | -5 |
| H22 | -0.384 | 1.672 | 3.007 | -4 | 11 | -9 |
| H23 | -1.204 | 4.269 | 2.638 | -1 | 5 | 5 |
| H24 | -1.564 | 4.480 | -0.062 | 4 | -12 | 8 |

COCCC(=O)C[C@H](O)S

Energy above the relaxed shape: 1443 meV

| atom | x (Å) | y (Å) | z (Å) | Fx (meV/Å) | Fy (meV/Å) | Fz (meV/Å) |
| --- | --- | --- | --- | --- | --- | --- |
| C1 | 0.087 | 2.549 | 0.814 | 1265 | 3141 | 532 |
| O2 | 0.435 | 1.224 | 0.807 | 242 | -1175 | 635 |
| C3 | -0.269 | 0.485 | 1.787 | -2749 | 369 | 280 |
| C4 | -0.230 | -0.995 | 1.415 | 4328 | 880 | 2171 |
| C5 | -0.885 | -1.238 | 0.162 | -3378 | -2054 | -1846 |
| O6 | -2.112 | -1.053 | 0.088 | 1666 | 301 | -131 |
| C7 | -0.221 | -1.995 | -0.983 | 3275 | 2338 | 163 |
| C8 | 0.657 | -0.937 | -1.939 | -1687 | 1346 | 4844 |
| O9 | 1.729 | -0.309 | -1.104 | -596 | -2616 | -3474 |
| S10 | -0.600 | 0.290 | -2.656 | 735 | -1327 | 995 |
| H11 | -0.944 | 2.726 | 0.587 | -831 | -214 | -320 |
| H12 | 0.706 | 3.085 | 0.025 | -680 | -695 | 1080 |
| H13 | 0.243 | 3.095 | 1.837 | 112 | -1124 | -1545 |
| H14 | 0.110 | 0.668 | 2.839 | -349 | -42 | -1215 |
| H15 | -1.425 | 0.783 | 1.694 | 2312 | -362 | 555 |
| H16 | 0.918 | -1.239 | 1.338 | -2112 | 55 | 224 |
| H17 | -0.671 | -1.560 | 2.256 | 112 | 75 | -623 |
| H18 | 0.513 | -2.788 | -0.654 | -855 | 935 | -194 |
| H19 | -0.968 | -2.361 | -1.597 | -1485 | -970 | -1075 |
| H20 | 1.096 | -1.520 | -2.654 | 1278 | -992 | -1967 |
| H21 | 1.297 | 0.272 | -0.529 | -1135 | 1627 | 1529 |
| H22 | 0.315 | 0.824 | -3.421 | 533 | 505 | -620 |

C=C[C@H](O)/C=C/C(F)F

Energy above the relaxed shape: 1134 meV

| atom | x (Å) | y (Å) | z (Å) | Fx (meV/Å) | Fy (meV/Å) | Fz (meV/Å) |
| --- | --- | --- | --- | --- | --- | --- |
| C1 | -1.754 | 1.271 | -2.146 | -2693 | 1820 | -756 |
| C2 | -1.325 | 0.409 | -1.280 | 664 | -1033 | 1624 |
| C3 | 0.128 | 0.074 | -0.989 | -1815 | 610 | -3964 |
| O4 | 0.290 | -1.228 | -1.431 | 2490 | -945 | 6140 |
| C5 | 0.471 | 0.268 | 0.371 | 993 | -1295 | 2305 |
| C6 | 0.901 | -0.686 | 1.195 | -974 | 2908 | 1763 |
| C7 | 1.229 | -0.420 | 2.686 | -1935 | -861 | -4585 |
| F8 | 2.466 | -0.779 | 2.779 | 3150 | -616 | 1410 |
| F9 | 0.475 | -1.208 | 3.441 | -581 | -514 | 1122 |
| H10 | -2.862 | 1.539 | -2.271 | 1856 | -708 | 55 |
| H11 | -1.052 | 1.888 | -2.630 | 614 | 726 | -847 |
| H12 | -2.016 | -0.183 | -0.725 | -408 | -448 | 429 |
| H13 | 0.730 | 0.714 | -1.631 | 251 | 500 | 15 |
| H14 | 0.068 | -1.440 | -2.253 | -1626 | -398 | -5132 |
| H15 | 0.384 | 1.238 | 0.756 | -212 | 1440 | 280 |
| H16 | 0.956 | -1.649 | 0.885 | 373 | -2805 | -799 |
| H17 | 1.082 | 0.591 | 2.900 | -147 | 1621 | 938 |

CN(/C=C/O)C[Si](C)(C)C

Energy above the relaxed shape: 10209 meV

| atom | x (Å) | y (Å) | z (Å) | Fx (meV/Å) | Fy (meV/Å) | Fz (meV/Å) |
| --- | --- | --- | --- | --- | --- | --- |
| C1 | 1.845 | -2.060 | -0.006 | -12909 | -11231 | 5061 |
| N2 | 0.753 | -1.284 | 0.252 | -3188 | 1871 | -410 |
| C3 | -0.614 | -1.971 | 0.660 | 2755 | 2502 | -3892 |
| C4 | -1.792 | -1.869 | 0.018 | 3976 | -9667 | 11734 |
| O5 | -2.897 | -2.556 | 0.458 | -878 | 2008 | -2738 |
| C6 | 0.688 | -0.348 | -0.905 | -6259 | -1051 | 10864 |
| Si7 | 0.262 | 1.266 | -0.244 | -4458 | 241 | 5025 |
| C8 | 1.545 | 1.858 | 0.840 | 974 | 4435 | 95 |
| C9 | -1.544 | 1.557 | 0.909 | 1974 | -5828 | -2162 |
| C10 | 0.001 | 2.366 | -1.512 | -3992 | 6122 | -5650 |
| H11 | 2.685 | -1.902 | -0.072 | 14971 | 5833 | -736 |
| H12 | 1.880 | -2.812 | 0.991 | 260 | 1463 | -1999 |
| H13 | 1.846 | -2.896 | -0.728 | -1355 | 187 | -844 |
| H14 | -0.524 | -2.665 | 1.396 | 729 | -1687 | 2136 |
| H15 | -1.987 | -1.298 | -0.596 | -3374 | 9830 | -11088 |
| H16 | -2.731 | -3.085 | 1.179 | 864 | -1686 | 2354 |
| H17 | 0.048 | -0.604 | -1.513 | -5907 | -2922 | -6833 |
| H18 | 1.471 | -0.055 | -1.212 | 11044 | 2400 | -4470 |
| H19 | 2.493 | 2.033 | 0.205 | -1102 | -60 | 1455 |
| H20 | 1.692 | 1.303 | 1.704 | 760 | -1519 | 1260 |
| H21 | 1.151 | 2.914 | 1.385 | 1168 | -2397 | -1959 |
| H22 | -1.420 | 0.578 | 1.613 | -599 | 2958 | -733 |
| H23 | -1.655 | 2.552 | 1.229 | -72 | 816 | 857 |
| H24 | -2.339 | 1.206 | 0.180 | 597 | 804 | 877 |
| H25 | 0.828 | 2.470 | -2.188 | 600 | -209 | -723 |
| H26 | -0.167 | 3.630 | -1.275 | 229 | -3799 | -171 |
| H27 | -1.048 | 2.116 | -2.346 | 3190 | 586 | 2686 |

CC1CCC1

Energy above the relaxed shape: 2464 meV

| atom | x (Å) | y (Å) | z (Å) | Fx (meV/Å) | Fy (meV/Å) | Fz (meV/Å) |
| --- | --- | --- | --- | --- | --- | --- |
| C1 | -0.013 | 1.509 | 0.922 | 3539 | -2290 | 4607 |
| C2 | 0.145 | 0.470 | -0.166 | -3472 | 10955 | -2184 |
| C3 | -1.073 | -0.253 | -0.567 | -320 | -2765 | 569 |
| C4 | -0.078 | -1.448 | -0.833 | 1390 | 996 | -3922 |
| C5 | 0.938 | -0.578 | 0.007 | 6293 | -10670 | 2701 |
| H6 | 0.985 | 2.022 | 1.291 | -1517 | -1034 | -1185 |
| H7 | -0.680 | 2.285 | 0.869 | -1940 | 1545 | -796 |
| H8 | -0.256 | 0.892 | 1.916 | 88 | 1254 | -1861 |
| H9 | 0.413 | 1.114 | -1.064 | 202 | -910 | 508 |
| H10 | -1.820 | 0.113 | -1.261 | 252 | 14 | -238 |
| H11 | -1.533 | -0.637 | 0.321 | -944 | 342 | 767 |
| H12 | -0.312 | -2.489 | -0.617 | -72 | 236 | 189 |
| H13 | 0.306 | -1.366 | -1.971 | -899 | -452 | 2348 |
| H14 | 0.875 | -1.074 | 1.130 | 203 | 1526 | -2348 |
| H15 | 2.096 | -0.776 | -0.324 | -2805 | 1254 | 847 |